# Computed geometry of COC[C@@H](CN)CC(F)F, C6H13F2NO (gas phase, Å, at the energy minimum)

Rotational constants (GHz): 1.484, 0.816, 0.619

23
COC[C@@H](CN)CC(F)F C6H13F2NO
H -2.3733 0.9470 0.3893
F -3.3757 -0.6149 -1.3208
O 0.8819 -0.2884 -1.2541
C 1.9039 -1.0367 -1.8703
H 2.8507 -0.9237 -1.3347
C 0.2444 1.5461 1.0501
C -1.6078 0.3988 -0.1615
H 2.0164 -0.6640 -2.8843
H 0.7120 1.9456 0.1495
H 0.8527 1.2258 2.9759
N 1.2762 1.3995 2.0738
H -1.5861 -1.4716 -1.2909
H -1.3424 0.9796 -1.0446
C -0.3744 0.1920 0.7152
H 0.2864 -1.7647 0.0572
H 1.5742 -0.6992 0.6502
C -2.2279 -0.8818 -0.6393
H 1.6476 -2.1005 -1.9044
H 1.8122 2.2508 2.1637
H -0.5559 2.2382 1.3365
H -0.6864 -0.2830 1.6501
C 0.6474 -0.7285 0.0703
F -2.5762 -1.6664 0.4229